**Computed isomers of C8H13NOS (isolated molecules, 298.15 K, from a machine-learned potential, ±0.009 eV)**

| isomer | enthalpy above the lowest of these (eV) |
| --- | --- |
| C=C[C@@H](CN)S/C=C\[C@@H]1CO1 | 0.000 |
| C=C[C@@H](CN)S/C=C\[C@H]1CO1 | 0.019 |
| C=C[C@@H](CN)S/C=C/[C@@H]1CO1 | 0.027 |
| C=C[C@@H](CN)S/C=C/[C@H]1CO1 | 0.030 |